**Conformers (computed, gas phase, atoms numbered as in the SMILES, hydrogens last, ±0.1 kcal/mol)**

C=C(C)[C@H]1CC[C@@H]1C(=O)OC:

conformer	shape	energy above the lowest (kcal/mol)
1	C1-C2-C4-C5 12°; C6-C7-C8-O9 -48°; C7-C8-O10-C11 179°	0.00
2	C1-C2-C4-C5 -120°; C6-C7-C8-O9 -42°; C7-C8-O10-C11 177°	0.24
3	C1-C2-C4-C5 -52°; C6-C7-C8-O9 -57°; C7-C8-O10-C11 -179°	2.50

FC(F)[C@H](CCCc1ncn[nH]1)c1cc[nH]n1:

conformer	shape	energy above the lowest (kcal/mol)
1	F1-C2-C4-C5 78°; C2-C4-C5-C6 -59°; C4-C5-C6-C7 -167°; C5-C6-C7-C8 72°; C6-C7-C8-N9 -179°; hydrogen bond N12-H···N17 1.92 Å	0.00
2	F1-C2-C4-C5 -55°; C2-C4-C5-C6 99°; C4-C5-C6-C7 68°; C5-C6-C7-C8 66°; C6-C7-C8-N9 94°; hydrogen bond N12-H···N17 1.98 Å	0.86
3	F1-C2-C4-C5 79°; C2-C4-C5-C6 -56°; C4-C5-C6-C7 -72°; C5-C6-C7-C8 -70°; C6-C7-C8-N9 -99°; hydrogen bond N12-H···N17 1.98 Å	2.33
4	F1-C2-C4-C5 -179°; C2-C4-C5-C6 157°; C4-C5-C6-C7 67°; C5-C6-C7-C8 -82°; C6-C7-C8-N9 -32°	2.60
5	F1-C2-C4-C5 -59°; C2-C4-C5-C6 174°; C4-C5-C6-C7 177°; C5-C6-C7-C8 176°; C6-C7-C8-N9 -66°	3.24